**Bonds broken and formed, computed (isolated molecules, 298.15 K, bond dissociation enthalpies in kJ/mol, machine-learned potential, ±2 kJ/mol)**

FC(F)(F)C1CC=CCC1 + OO -> O + OC1=CCC(C(F)(F)F)CC1; broken H-C in FC(F)(F)C1CC=CCC1 460, O-O in OO 210; formed H-O in O 496, C-O in OC1=CCC(C(F)(F)F)CC1 463; ΔH 670 - 959 = -289 kJ/mol